## Computed reaction thermochemistry (isolated molecules, 298.15 K, ±0.6 kcal/mol)

reaction: type, ΔH (kcal/mol), ΔG (kcal/mol), log10 K
CNC(=O)C(C)S + C ⇌ CC + CNC(=O)CS: exchange of groups with methane, 4.2, 3.1, -2.3
CNC(=O)C(C)S + O ⇌ CC(S)C(=O)O + CN: hydrolysis of the C(=O)-N bond, 8.1, 7.4, -5.4
CNC(=O)C(C)S + ClCl ⇌ CNC(=O)C(S)CCl + Cl: chlorination of a saturated carbon, -28.5, -27.9, 20.4
CNC(=O)C(C)S + ClCl ⇌ CNC(=O)C(C)(S)Cl + Cl: chlorination of a saturated carbon, -27.3, -26.6, 19.5
NC1CCC(C=NO)C1 + ClCl ⇌ NC1CCC(Cl)(C=NO)C1 + Cl: chlorination of a saturated carbon, -30.3, -29.6, 21.7
NC1CCC(C=NO)C1 + ClCl ⇌ NC1CC(Cl)C(C=NO)C1 + Cl: chlorination of a saturated carbon, -30.3, -29.5, 21.6
NC1CCC(C=NO)C1 + [H][H] ⇌ NC1CCC(CNO)C1: hydrogenation of the C=N bond, -12.8, -4.2, 3.0
NC1CCC(C=NO)C1 + C ⇌ C=NO + CC1CCC(N)C1: exchange of groups with methane, 7.8, 5.9, -4.3